**Vibrations of Cc1ccc(CC(=O)NCCC(=O)O)cc1, C12H15NO3, calculated (isolated molecules, harmonic)**

Frequencies (harmonic, cm-1): 7, 22, 39, 42, 50, 68, 88, 131, 160, 216, 256, 305, 330, 354, 372, 413, 426, 462, 501, 510, 531, 588, 631, 649, 654, 678, 702, 728, 793, 806, 831, 855, 866, 872, 938, 953, 965, 989, 1006, 1011, 1042, 1065, 1087, 1108, 1132, 1166, 1183, 1204, 1219, 1232, 1243, 1282, 1300, 1306, 1329, 1339, 1352, 1405, 1418, 1427, 1445, 1463, 1480, 1484, 1495, 1504, 1545, 1555, 1623, 1664, 1747, 1802, 3038, 3060, 3066, 3090, 3103, 3108, 3125, 3131, 3149, 3166, 3168, 3183, 3185, 3605, 3768
Zero-point energy: 160.7 kcal/mol
Entropy at 298.15 K (vibrations below 60 cm^-1 counted as 60): 536.5 J/(mol K)
Rotational constants (GHz): 0.720, 0.448, 0.340